# Bond lengths and angles, calculated (gas phase, atoms numbered as in the SMILES, hydrogens last)

## O=Cc1ccccc1NC(=O)C/C=C\c1cocn1

{"bond": "O1=C2", "length_angstrom": 1.217}
{"bond": "C2-C3", "length_angstrom": 1.465}
{"bond": "C3:C4", "length_angstrom": 1.398}
{"bond": "C4:C5", "length_angstrom": 1.382}
{"bond": "C5:C6", "length_angstrom": 1.391}
{"bond": "C6:C7", "length_angstrom": 1.388}
{"bond": "C7:C8", "length_angstrom": 1.401}
{"bond": "C8-N9", "length_angstrom": 1.392}
{"bond": "N9-C10", "length_angstrom": 1.374}
{"bond": "C10=O11", "length_angstrom": 1.216}
{"bond": "C10-C12", "length_angstrom": 1.521}
{"bond": "C12-C13", "length_angstrom": 1.503}
{"bond": "C13=C14", "length_angstrom": 1.340}
{"bond": "C14-C15", "length_angstrom": 1.452}
{"bond": "C15:C16", "length_angstrom": 1.357}
{"bond": "C16:O17", "length_angstrom": 1.366}
{"bond": "O17:C18", "length_angstrom": 1.349}
{"bond": "C18:N19", "length_angstrom": 1.287}
{"bond": "C8:C3", "length_angstrom": 1.415}
{"bond": "N19:C15", "length_angstrom": 1.398}

{"angle": "O1-C2-C3", "value_degrees": 126.7}
{"angle": "C2-C3-C4", "value_degrees": 115.6}
{"angle": "C2-C3-C8", "value_degrees": 124.5}
{"angle": "C4-C3-C8", "value_degrees": 119.9}
{"angle": "C3-C4-C5", "value_degrees": 121.5}
{"angle": "C4-C5-C6", "value_degrees": 118.3}
{"angle": "C5-C6-C7", "value_degrees": 121.7}
{"angle": "C6-C7-C8", "value_degrees": 120.4}
{"angle": "C7-C8-N9", "value_degrees": 122.6}
{"angle": "C7-C8-C3", "value_degrees": 118.3}
{"angle": "N9-C8-C3", "value_degrees": 119.1}
{"angle": "C8-N9-C10", "value_degrees": 127.0}
{"angle": "N9-C10-O11", "value_degrees": 124.8}
{"angle": "N9-C10-C12", "value_degrees": 114.2}

## O=Cc1ccccc1NC(=O)Nc1nccnn1

{"bond": "O1=C2", "length_angstrom": 1.216}
{"bond": "C2-C3", "length_angstrom": 1.466}
{"bond": "C3:C4", "length_angstrom": 1.398}
{"bond": "C4:C5", "length_angstrom": 1.382}
{"bond": "C5:C6", "length_angstrom": 1.390}
{"bond": "C6:C7", "length_angstrom": 1.389}
{"bond": "C7:C8", "length_angstrom": 1.400}
{"bond": "C8-N9", "length_angstrom": 1.397}
{"bond": "N9-C10", "length_angstrom": 1.367}
{"bond": "C10=O11", "length_angstrom": 1.214}
{"bond": "C10-N12", "length_angstrom": 1.400}
{"bond": "N12-C13", "length_angstrom": 1.370}
{"bond": "C13:N14", "length_angstrom": 1.330}
{"bond": "N14:C15", "length_angstrom": 1.322}
{"bond": "C15:C16", "length_angstrom": 1.389}
{"bond": "C16:N17", "length_angstrom": 1.333}
{"bond": "N17:N18", "length_angstrom": 1.320}
{"bond": "C8:C3", "length_angstrom": 1.415}
{"bond": "N18:C13", "length_angstrom": 1.344}

{"angle": "O1-C2-C3", "value_degrees": 126.4}
{"angle": "C2-C3-C4", "value_degrees": 115.4}
{"angle": "C2-C3-C8", "value_degrees": 124.7}
{"angle": "C4-C3-C8", "value_degrees": 120.0}
{"angle": "C3-C4-C5", "value_degrees": 121.6}
{"angle": "C4-C5-C6", "value_degrees": 118.2}
{"angle": "C5-C6-C7", "value_degrees": 121.7}
{"angle": "C6-C7-C8", "value_degrees": 120.4}
{"angle": "C7-C8-N9", "value_degrees": 123.2}
{"angle": "C7-C8-C3", "value_degrees": 118.1}
{"angle": "N9-C8-C3", "value_degrees": 118.7}
{"angle": "C8-N9-C10", "value_degrees": 125.3}
{"angle": "N9-C10-O11", "value_degrees": 126.2}
{"angle": "N9-C10-N12", "value_degrees": 116.6}